## Calculated conformers (gas phase, atoms numbered as in the SMILES, hydrogens last, machine-learned potential, ±0.4 kJ/mol)

### O=C(O)[C@@H](Nc1ccc(F)cc1)c1ccncc1

conformer: shape | relative energy (kJ/mol)
1: O1-C2-O3-H19 -1°; O1-C2-C4-N5 -1°; C2-C4-N5-C6 -153°; C4-N5-C6-C7 159°; C2-C4-C13-C14 88° | 0.0
2: O1-C2-O3-H19 -2°; O1-C2-C4-N5 -23°; C2-C4-N5-C6 173°; C4-N5-C6-C7 20°; C2-C4-C13-C14 90° | 2.1
3: O1-C2-O3-H19 -1°; O1-C2-C4-N5 -33°; C2-C4-N5-C6 -59°; C4-N5-C6-C7 -21°; C2-C4-C13-C14 135° | 8.5
4: O1-C2-O3-H19 0°; O1-C2-C4-N5 145°; C2-C4-N5-C6 -177°; C4-N5-C6-C7 17°; C2-C4-C13-C14 -105° | 9.5
5: O1-C2-O3-H19 0°; O1-C2-C4-N5 165°; C2-C4-N5-C6 -153°; C4-N5-C6-C7 160°; C2-C4-C13-C14 72° | 9.8

### O=C(O)[C@@H](Nc1ccc([N+](=O)[O-])cc1)C1CC1

1: O1-C2-O3-H18 -1°; O1-C2-C4-N5 -7°; C2-C4-N5-C6 -143°; C4-N5-C6-C7 160°; C8-C9-N10-O11 -1°; hydrogen bond N5-H···O1 2.15 Å | 0.0
2: O1-C2-O3-H18 -1°; O1-C2-C4-N5 -36°; C2-C4-N5-C6 -60°; C4-N5-C6-C7 163°; C8-C9-N10-O11 0° | 7.2
3: O1-C2-O3-H18 0°; O1-C2-C4-N5 166°; C2-C4-N5-C6 -141°; C4-N5-C6-C7 -19°; C8-C9-N10-O11 1° | 11.6
4: O1-C2-O3-H18 -1°; O1-C2-C4-N5 -21°; C2-C4-N5-C6 -72°; C4-N5-C6-C7 -22°; C8-C9-N10-O11 0° | 12.4

### O=C(O)[C@@H](Nc1ccncc1)C1CC1

1: O1-C2-O3-H15 -1°; O1-C2-C4-N5 -6°; C2-C4-N5-C6 -143°; C4-N5-C6-C7 -21°; C2-C4-C12-C13 -143°; hydrogen bond N5-H···O1 2.16 Å | 0.0
2: O1-C2-O3-H15 -175°; O1-C2-C4-N5 157°; C2-C4-N5-C6 -82°; C4-N5-C6-C7 -158°; C2-C4-C12-C13 84° | 9.5
3: O1-C2-O3-H15 0°; O1-C2-C4-N5 138°; C2-C4-N5-C6 -74°; C4-N5-C6-C7 13°; C2-C4-C12-C13 151° | 10.1
4: O1-C2-O3-H15 -176°; O1-C2-C4-N5 161°; C2-C4-N5-C6 -87°; C4-N5-C6-C7 24°; C2-C4-C12-C13 33° | 12.1
5: O1-C2-O3-H15 2°; O1-C2-C4-N5 -139°; C2-C4-N5-C6 44°; C4-N5-C6-C7 -161°; C2-C4-C12-C13 -118° | 19.0